## Calculated reaction energies (gas phase, 298.15 K, from a machine-learned potential, ±0.03 eV)

reaction,type,ΔH (eV),ΔG (eV)
COC(=O)c1ccc([N+](=O)[O-])nn1 + ClCl (chlorine) = COC(=O)c1nnc([N+](=O)[O-])cc1Cl + Cl (hydrogen chloride),chlorination of the aromatic ring,-1.002,-0.980
COC(=O)c1ccc([N+](=O)[O-])nn1 + O (water) = CO (methanol) + O=C(O)c1ccc([N+](=O)[O-])nn1,hydrolysis of the C(=O)-O bond,0.136,0.100
COC(=O)c1cccnn1 + C (methane) = COC=O (methyl formate) + Cc1cccnn1,exchange of groups with methane,0.192,0.074
COC(=O)c1cccnn1 + O[N+](=O)[O-] (nitric acid) = COC(=O)c1nnccc1[N+](=O)[O-] + O (water),nitration of the aromatic ring with nitric acid,-0.874,-0.815
COc1ccc(Br)nn1 + O[N+](=O)[O-] (nitric acid) = COc1nnc(Br)cc1[N+](=O)[O-] + O (water),nitration of the aromatic ring with nitric acid,-0.866,-0.816
COc1ccc(Br)nn1 + Cl (hydrogen chloride) = COc1ccc(Cl)nn1 + Br (hydrogen bromide),exchange of bromine for chlorine,0.031,0.032
COc1ccc(C#N)nn1 + ClCl (chlorine) = COc1cc(Cl)c(C#N)nn1 + Cl (hydrogen chloride),chlorination of the aromatic ring,-1.146,-1.126
COc1ccc(C#N)nn1 + C (methane) = C#N (hydrogen cyanide) + COc1ccc(C)nn1,exchange of groups with methane,0.152,0.114